Bond dissociation enthalpy by substituent, computed (isolated molecules, 298.15 K, machine-learned potential, ±0.6 kcal/mol)

substituent: molecule, product, bond dissociation enthalpy (kcal/mol)
peroxycarboxy: COC(=O)c1cccnc1C(=O)OO, COC(=O)c1c[c]cnc1C(=O)OO + [H], 114.1
carboxy: COC(=O)c1cccnc1C(=O)O, COC(=O)c1c[c]cnc1C(=O)O + [H], 114.4
methylperoxy: COOc1ncccc1C(=O)OC, COOc1nc[c]cc1C(=O)OC + [H], 115.0
nitro: COC(=O)c1cccnc1[N+](=O)[O-], COC(=O)c1c[c]cnc1[N+](=O)[O-] + [H], 114.7
methoxycarbonyl: COC(=O)c1cccnc1C(=O)OC, COC(=O)c1c[c]cnc1C(=O)OC + [H], 113.7
amino: COC(=O)c1cccnc1N, COC(=O)c1c[c]cnc1N + [H], 114.9
tert-butyl: COC(=O)c1cccnc1C(C)(C)C, COC(=O)c1c[c]cnc1C(C)(C)C + [H], 113.7
methylsulfonyl: COC(=O)c1cccnc1S(C)(=O)=O, COC(=O)c1c[c]cnc1S(C)(=O)=O + [H], 114.2

methoxy: COCNC(=O)CC(=O)OC, COCNC(=O)[CH]C(=O)OC + [H], 92.8
4-chlorophenyl: COC(=O)CC(=O)NCc1ccc(Cl)cc1, COC(=O)[CH]C(=O)NCc1ccc(Cl)cc1 + [H], 92.8
hydroxy: COC(=O)CC(=O)NCO, COC(=O)[CH]C(=O)NCO + [H], 92.9
phenyl: COC(=O)CC(=O)NCc1ccccc1, COC(=O)[CH]C(=O)NCc1ccccc1 + [H], 92.7
benzyl: COC(=O)CC(=O)NCCc1ccccc1, COC(=O)[CH]C(=O)NCCc1ccccc1 + [H], 93.2
formyl: COC(=O)CC(=O)NCC=O, COC(=O)[CH]C(=O)NCC=O + [H], 92.7
methoxymethyl: COCCNC(=O)CC(=O)OC, COCCNC(=O)[CH]C(=O)OC + [H], 92.7
amino: COC(=O)CC(=O)NCN, COC(=O)[CH]C(=O)NCN + [H], 92.6

2-oxopropyl: CC(=O)CCO[SiH2]c1ccc([N+](=O)[O-])cc1, CC(=O)C[CH]O[SiH2]c1ccc([N+](=O)[O-])cc1 + [H], 97.4
oxiranyl: O=[N+]([O-])c1ccc([SiH2]OCC2CO2)cc1, O=[N+]([O-])c1ccc([SiH2]O[CH]C2CO2)cc1 + [H], 93.8
H: CO[SiH2]c1ccc([N+](=O)[O-])cc1, [CH2]O[SiH2]c1ccc([N+](=O)[O-])cc1 + [H], 97.2
methylthio: CSCO[SiH2]c1ccc([N+](=O)[O-])cc1, CS[CH]O[SiH2]c1ccc([N+](=O)[O-])cc1 + [H], 93.4
silyl: O=[N+]([O-])c1ccc([SiH2]OC[SiH3])cc1, O=[N+]([O-])c1ccc([SiH2]O[CH][SiH3])cc1 + [H], 91.5
ethyl: CCCO[SiH2]c1ccc([N+](=O)[O-])cc1, CC[CH]O[SiH2]c1ccc([N+](=O)[O-])cc1 + [H], 96.3